Computed conformers (gas phase, atoms numbered as in the SMILES, hydrogens last, ±0.4 kJ/mol)

**CC(C)[C@@H](/C=N/O)C(C)(C)[C@H]1CCO[C@H](Cn2cnnn2)O1**

conformer: shape | energy above the lowest (kJ/mol)
1: C1-C2-C4-C5 88°; C2-C4-C5-N6 -108°; C5-N6-O7-H32 180°; C2-C4-C8-C9 -54°; C4-C8-C11-C12 58° | 0.00
2: C1-C2-C4-C5 -176°; C2-C4-C5-N6 -122°; C5-N6-O7-H32 174°; C2-C4-C8-C9 72°; C4-C8-C11-C12 178°; hydrogen bond O7-H···N19 2.05 Å | 3.33
3: C1-C2-C4-C5 84°; C2-C4-C5-N6 97°; C5-N6-O7-H32 175°; C2-C4-C8-C9 71°; C4-C8-C11-C12 -166°; C8 on C11 equatorial; C16 on C15 axial | 10.79
4: C1-C2-C4-C5 58°; C2-C4-C5-N6 37°; C5-N6-O7-H32 180°; C2-C4-C8-C9 -70°; C4-C8-C11-C12 56° | 17.11
5: C1-C2-C4-C5 56°; C2-C4-C5-N6 -116°; C5-N6-O7-H32 178°; C2-C4-C8-C9 -43°; C4-C8-C11-C12 -56°; C8 on C11 equatorial; C16 on C15 axial | 18.41

**CC(C)[C@@H](/C=N\O)C(C)(C)[C@@H]1CCO[C@@H](Cn2cnnn2)O1**

1: C1-C2-C4-C5 -61°; C2-C4-C5-N6 -107°; C5-N6-O7-H32 177°; C2-C4-C8-C9 33°; C4-C8-C11-C12 62° | 0.00
2: C1-C2-C4-C5 -39°; C2-C4-C5-N6 -110°; C5-N6-O7-H32 176°; C2-C4-C8-C9 74°; C4-C8-C11-C12 -155°; C8 on C11 equatorial; C16 on C15 axial | 2.40
3: C1-C2-C4-C5 60°; C2-C4-C5-N6 -124°; C5-N6-O7-H32 177°; C2-C4-C8-C9 160°; C4-C8-C11-C12 177° | 3.34
4: C1-C2-C4-C5 -35°; C2-C4-C5-N6 -109°; C5-N6-O7-H32 -179°; C2-C4-C8-C9 -52°; C4-C8-C11-C12 -176° | 4.61
5: C1-C2-C4-C5 -42°; C2-C4-C5-N6 -109°; C5-N6-O7-H32 -179°; C2-C4-C8-C9 66°; C4-C8-C11-C12 75° | 13.95

**CS[C@@H]1CO[C@@](C(N)=O)([C@H](C)c2cnsc2)C1**

1: C1-S2-C3-C4 -72°; O5-C6-C7-N8 2°; C6-C7-N8-H24 172°; O5-C6-C10-C11 61°; C6-C10-C12-C13 76° | 0.00
2: C1-S2-C3-C4 -178°; O5-C6-C7-N8 1°; C6-C7-N8-H24 12°; O5-C6-C10-C11 61°; C6-C10-C12-C13 76° | 1.22
3: C1-S2-C3-C4 65°; O5-C6-C7-N8 3°; C6-C7-N8-H24 13°; O5-C6-C10-C11 60°; C6-C10-C12-C13 77° | 1.95
4: C1-S2-C3-C4 -174°; O5-C6-C7-N8 26°; C6-C7-N8-H24 -15°; O5-C6-C10-C11 -170°; C6-C10-C12-C13 -75° | 2.74
5: C1-S2-C3-C4 -72°; O5-C6-C7-N8 6°; C6-C7-N8-H24 -178°; O5-C6-C10-C11 55°; C6-C10-C12-C13 75° | 4.46

**O/N=C\c1cccc2cc(C[C@@H]3CCCO3)ccc12**

1: H20-O1-N2-C3 -176°; N2-C3-C4-C5 -39°; C9-C10-C11-C12 79°; C10-C11-C12-C13 52° | 0.00
2: H20-O1-N2-C3 176°; N2-C3-C4-C5 37°; C9-C10-C11-C12 76°; C10-C11-C12-C13 55° | 1.24
3: H20-O1-N2-C3 -176°; N2-C3-C4-C5 -42°; C9-C10-C11-C12 101°; C10-C11-C12-C13 -66° | 2.59
4: H20-O1-N2-C3 175°; N2-C3-C4-C5 41°; C9-C10-C11-C12 106°; C10-C11-C12-C13 -66° | 2.64

**C=C/C=C\C(=O)OCCN**

1: C1-C2-C3-C4 179°; C3-C4-C5-O6 0°; C4-C5-O7-C8 180°; C5-O7-C8-C9 -179°; O7-C8-C9-N10 -65° | 0.00
2: C1-C2-C3-C4 -179°; C3-C4-C5-O6 -2°; C4-C5-O7-C8 -179°; C5-O7-C8-C9 86°; O7-C8-C9-N10 63° | 1.06
3: C1-C2-C3-C4 -180°; C3-C4-C5-O6 -2°; C4-C5-O7-C8 -179°; C5-O7-C8-C9 85°; O7-C8-C9-N10 58° | 1.66
4: C1-C2-C3-C4 -180°; C3-C4-C5-O6 -3°; C4-C5-O7-C8 -179°; C5-O7-C8-C9 101°; O7-C8-C9-N10 -61° | 1.67
5: C1-C2-C3-C4 -180°; C3-C4-C5-O6 1°; C4-C5-O7-C8 -180°; C5-O7-C8-C9 180°; O7-C8-C9-N10 180° | 3.97

**COc1ccnc([Si](C)(C)C)n1**

1: C1-O2-C3-C4 180°; N6-C7-Si8-C9 180° | 0.00
2: C1-O2-C3-C4 180°; N6-C7-Si8-C9 80° | 0.18
3: C1-O2-C3-C4 -180°; N6-C7-Si8-C9 92° | 0.22
4: C1-O2-C3-C4 0°; N6-C7-Si8-C9 0° | 16.58
5: C1-O2-C3-C4 0°; N6-C7-Si8-C9 172° | 16.68